Calculated positions (nm), relaxed molecules. Atoms in the order of the SMILES, hydrogens last

# OB(O)c1ccc([C@@H]2CO2)cc1

| atom | x (nm) | y (nm) | z (nm) |
| --- | --- | --- | --- |
| O1 | -0.0519 | 0.3506 | -0.1506 |
| B2 | -0.0235 | 0.3043 | -0.0250 |
| O3 | -0.0002 | 0.3854 | 0.0826 |
| C4 | -0.0173 | 0.1502 | -0.0036 |
| C5 | -0.0396 | 0.0619 | -0.1099 |
| C6 | -0.0346 | -0.0755 | -0.0916 |
| C7 | -0.0071 | -0.1281 | 0.0345 |
| C8 | 0.0013 | -0.2746 | 0.0558 |
| C9 | 0.0813 | -0.3603 | -0.0323 |
| O10 | -0.0611 | -0.3582 | -0.0418 |
| C11 | 0.0143 | -0.0416 | 0.1415 |
| C12 | 0.0097 | 0.0959 | 0.1225 |
| H13 | -0.0548 | 0.4459 | -0.1595 |
| H14 | -0.0049 | 0.4794 | 0.0648 |
| H15 | -0.0616 | 0.1021 | -0.2080 |
| H16 | -0.0539 | -0.1431 | -0.1739 |
| H17 | -0.0132 | -0.3078 | 0.1580 |
| H18 | 0.1233 | -0.4525 | 0.0060 |
| H19 | 0.1330 | -0.3142 | -0.1155 |
| H20 | 0.0343 | -0.0821 | 0.2399 |
| H21 | 0.0265 | 0.1624 | 0.2061 |

Aromatic bonds: C4:C5, C4:C12, C5:C6, C6:C7, C7:C11, C11:C12

# C=C(COC)CO/C=C\[S@@](C)=O

| atom | x (nm) | y (nm) | z (nm) |
| --- | --- | --- | --- |
| C1 | 0.2414 | 0.0360 | 0.1682 |
| C2 | 0.1927 | 0.0672 | 0.0482 |
| C3 | 0.1069 | 0.1889 | 0.0234 |
| O4 | 0.0565 | 0.2479 | 0.1403 |
| C5 | -0.0587 | 0.1807 | 0.1883 |
| C6 | 0.2191 | -0.0186 | -0.0718 |
| O7 | 0.0961 | -0.0688 | -0.1267 |
| C8 | 0.0317 | -0.1541 | -0.0440 |
| C9 | -0.1013 | -0.1624 | -0.0393 |
| S10 | -0.2061 | -0.0452 | -0.1198 |
| C11 | -0.2913 | -0.1633 | -0.2250 |
| O12 | -0.3050 | -0.0016 | -0.0180 |
| H13 | 0.2211 | 0.0987 | 0.2538 |
| H14 | 0.3026 | -0.0520 | 0.1822 |
| H15 | 0.0251 | 0.1619 | -0.0445 |
| H16 | 0.1673 | 0.2646 | -0.0272 |
| H17 | -0.1384 | 0.1804 | 0.1135 |
| H18 | -0.0364 | 0.0771 | 0.2153 |
| H19 | -0.0920 | 0.2343 | 0.2766 |
| H20 | 0.2640 | 0.0380 | -0.1532 |
| H21 | 0.2847 | -0.1021 | -0.0459 |
| H22 | 0.0949 | -0.2181 | 0.0170 |
| H23 | -0.1506 | -0.2347 | 0.0244 |
| H24 | -0.3373 | -0.2392 | -0.1620 |
| H25 | -0.3676 | -0.1081 | -0.2793 |
| H26 | -0.2195 | -0.2074 | -0.2940 |

Double bonds: C1=C2, C8=C9, S10=O12

# C=CC/C=C/C=C/C=C\C(C)=O

| atom | x (nm) | y (nm) | z (nm) |
| --- | --- | --- | --- |
| C1 | -0.0767 | -0.5805 | 0.0257 |
| C2 | -0.1087 | -0.4512 | 0.0267 |
| C3 | -0.0595 | -0.3526 | 0.1288 |
| C4 | 0.0239 | -0.2455 | 0.0655 |
| C5 | -0.0102 | -0.1158 | 0.0601 |
| C6 | 0.0716 | -0.0149 | -0.0035 |
| C7 | 0.0374 | 0.1155 | -0.0108 |
| C8 | 0.1236 | 0.2115 | -0.0753 |
| C9 | 0.1022 | 0.3439 | -0.0914 |
| C10 | -0.0167 | 0.4196 | -0.0463 |
| C11 | -0.0137 | 0.5675 | -0.0757 |
| O12 | -0.1116 | 0.3686 | 0.0107 |
| H13 | -0.0122 | -0.6230 | 0.1015 |
| H14 | -0.1142 | -0.6471 | -0.0506 |
| H15 | -0.1730 | -0.4113 | -0.0509 |
| H16 | -0.0008 | -0.4058 | 0.2040 |
| H17 | -0.1442 | -0.3063 | 0.1797 |
| H18 | 0.1167 | -0.2774 | 0.0190 |
| H19 | -0.1032 | -0.0829 | 0.1051 |
| H20 | 0.1653 | -0.0479 | -0.0474 |
| H21 | -0.0555 | 0.1507 | 0.0317 |
| H22 | 0.2165 | 0.1716 | -0.1149 |
| H23 | 0.1781 | 0.4020 | -0.1422 |
| H24 | -0.0011 | 0.5842 | -0.1827 |
| H25 | 0.0716 | 0.6134 | -0.0256 |
| H26 | -0.1058 | 0.6136 | -0.0415 |

Double bonds: C1=C2, C4=C5, C6=C7, C8=C9, C10=O12

# OC(O)([SiH3])CS

| atom | x (nm) | y (nm) | z (nm) |
| --- | --- | --- | --- |
| O1 | 0.0966 | -0.0628 | -0.1015 |
| C2 | 0.0135 | 0.0179 | -0.0184 |
| O3 | 0.0658 | 0.1474 | -0.0066 |
| Si4 | -0.1589 | 0.0357 | -0.0976 |
| C5 | 0.0091 | -0.0539 | 0.1159 |
| S6 | 0.1696 | -0.0518 | 0.2007 |
| H7 | 0.1152 | -0.0116 | -0.1807 |
| H8 | 0.1425 | 0.1411 | 0.0523 |
| H9 | -0.2443 | 0.1245 | -0.0166 |
| H10 | -0.1398 | 0.0912 | -0.2328 |
| H11 | -0.2202 | -0.0982 | -0.1065 |
| H12 | -0.0597 | -0.0024 | 0.1829 |
| H13 | -0.0245 | -0.1564 | 0.1025 |
| H14 | 0.2351 | -0.1208 | 0.1067 |